# Computed electron affinities of radicals (isolated molecules, 298.15 K, machine-learned potential, ±0.4 kcal/mol)

radical: anion, electron affinity (kcal/mol)
- O=C(O)C(=O)[CH]CO: O=C(O)C(=O)[CH-]CO, 73.1
- O=C(O)C(=O)[CH][SiH3]: O=C(O)C(=O)[CH-][SiH3], 76.1